**Interaction energies, computed (isolated molecules, molecules kept rigid in the shapes that they have in contact, zero with the same shapes far apart, ±0.1 kcal/mol)**

CC[C@@H](Cl)OC and CSC, C···S

distance (Å): energy (kcal/mol)
3.12: -2.1
3.32: -4.0
3.52: -4.4
3.72: -4.2
3.92: -3.7
4.22: -2.9
4.52: -2.2
5.02: -1.3
5.52: -0.8
6.52: -0.4
7.52: -0.2
9.52: -0.1

CC[C@@H](Cl)OC and ClC(Cl)Cl, C···Cl

3.25: -2.4
3.45: -4.9
3.65: -5.5
3.85: -5.2
4.05: -4.5
4.35: -3.4
4.65: -2.4
5.15: -1.4
5.65: -0.8
6.65: -0.3
7.65: -0.1
9.65: 0.0

S=CCCl and CC(N)=O, Cl···H

2.13: -3.3
2.33: -6.6
2.53: -7.3
2.73: -6.9
2.93: -6.1
3.23: -4.8
3.53: -3.7
4.03: -2.4
4.53: -1.6
5.53: -0.8
6.53: -0.4
8.53: -0.2

CS/C=C/C#N and Cl, N···Cl

2.88: -2.8
3.08: -5.5
3.28: -6.1
3.48: -5.7
3.68: -5.1
3.98: -4.0
4.28: -3.0
4.78: -2.0
5.28: -1.3
6.28: -0.7
7.28: -0.4
9.28: -0.2

CC[C@@H](C)Br and O, Br···H

2.23: -2.0
2.43: -3.9
2.63: -4.3
2.83: -4.1
3.03: -3.6
3.33: -2.8
3.63: -2.1
4.13: -1.3
4.63: -0.9
5.63: -0.4
6.63: -0.2
8.63: -0.1

N#CCCN=O and OC=O, N···H

1.58: -4.0
1.78: -8.6
1.98: -9.6
2.18: -9.1
2.38: -8.0
2.68: -6.2
2.98: -4.7
3.48: -3.0
3.98: -2.0
4.98: -0.9
5.98: -0.5
7.98: -0.2